Bonds broken and formed, calculated (gas phase, 298.15 K, bond dissociation enthalpies in kJ/mol, from a machine-learned potential, ±2 kJ/mol):

N#Cc1ncc(Cl)cn1 + F (hydrogen fluoride) -> N#Cc1ncc(Cl)c(F)n1 + [H][H] (hydrogen); broken C-H in N#Cc1ncc(Cl)cn1 457, F-H in F (hydrogen fluoride) 570; formed C-F in N#Cc1ncc(Cl)c(F)n1 523, H-H in [H][H] (hydrogen) 435; ΔH 1027 - 958 = 69 kJ/mol